## Bond dissociation enthalpies, computed (gas phase, 298.15 K, some bonds left out, machine-learned potential, ±0.02 eV)

### C#CCOC(=O)C(N)N

{"bond": "C-N", "radicals_formed": "C#CCOC(=O)[CH]N + [NH2]", "bond_dissociation_enthalpy_ev": 3.005}
{"bond": "C-H", "radicals_formed": "C#CCOC(=O)[C](N)N + [H]", "bond_dissociation_enthalpy_ev": 3.235}
{"bond": "C-C", "radicals_formed": "C#CCO[C]=O + N[CH]N", "bond_dissociation_enthalpy_ev": 3.715}
{"bond": "C-H", "radicals_formed": "C#C[CH]OC(=O)C(N)N + [H]", "bond_dissociation_enthalpy_ev": 3.803}
{"bond": "C-O", "radicals_formed": "C#CC[O] + NC(N)[C]=O", "bond_dissociation_enthalpy_ev": 4.302}
{"bond": "N-H", "radicals_formed": "C#CCOC(=O)C([NH])N + [H]", "bond_dissociation_enthalpy_ev": 4.450}
{"bond": "C-C", "radicals_formed": "[C]#C + [CH2]OC(=O)C(N)N", "bond_dissociation_enthalpy_ev": 5.257}
{"bond": "C-H", "radicals_formed": "[C]#CCOC(=O)C(N)N + [H]", "bond_dissociation_enthalpy_ev": 5.806}

### NCc1ccnnn1

{"bond": "C-H", "radicals_formed": "N[CH]c1ccnnn1 + [H]", "bond_dissociation_enthalpy_ev": 3.261}
{"bond": "C-N", "radicals_formed": "[NH2] + [CH2]c1ccnnn1", "bond_dissociation_enthalpy_ev": 3.306}
{"bond": "C-C", "radicals_formed": "[CH2]N + [c]1ccnnn1", "bond_dissociation_enthalpy_ev": 4.058}
{"bond": "N-H", "radicals_formed": "[NH]Cc1ccnnn1 + [H]", "bond_dissociation_enthalpy_ev": 4.327}
{"bond": "C-H", "radicals_formed": "NCc1c[c]nnn1 + [H]", "bond_dissociation_enthalpy_ev": 4.654}
{"bond": "C-H", "radicals_formed": "NCc1[c]cnnn1 + [H]", "bond_dissociation_enthalpy_ev": 4.834}

### CC(=O)NCS(=O)(=O)O

{"bond": "C-S", "radicals_formed": "[CH2]NC(C)=O + O=[S](=O)O", "bond_dissociation_enthalpy_ev": 3.259}
{"bond": "O-S", "radicals_formed": "CC(=O)NC[S](=O)=O + [OH]", "bond_dissociation_enthalpy_ev": 4.004}
{"bond": "C-C", "radicals_formed": "[CH3] + O=[C]NCS(=O)(=O)O", "bond_dissociation_enthalpy_ev": 4.082}
{"bond": "C-H", "radicals_formed": "CC(=O)N[CH]S(=O)(=O)O + [H]", "bond_dissociation_enthalpy_ev": 4.207}
{"bond": "C-H", "radicals_formed": "[CH2]C(=O)NCS(=O)(=O)O + [H]", "bond_dissociation_enthalpy_ev": 4.285}
{"bond": "C-N", "radicals_formed": "C[C]=O + [NH]CS(=O)(=O)O", "bond_dissociation_enthalpy_ev": 4.401}
{"bond": "C-N", "radicals_formed": "CC([NH])=O + [CH2]S(=O)(=O)O", "bond_dissociation_enthalpy_ev": 4.402}
{"bond": "N-H", "radicals_formed": "CC(=O)[N]CS(=O)(=O)O + [H]", "bond_dissociation_enthalpy_ev": 4.801}
{"bond": "O-H", "radicals_formed": "CC(=O)NCS([O])(=O)=O + [H]", "bond_dissociation_enthalpy_ev": 4.911}

### N#CCCCCCCl

{"bond": "C-C", "radicals_formed": "[CH2]C#N + [CH2]CCCCl", "bond_dissociation_enthalpy_ev": 3.611}
{"bond": "C-Cl", "radicals_formed": "[CH2]CCCCC#N + [Cl]", "bond_dissociation_enthalpy_ev": 3.689}
{"bond": "C-C", "radicals_formed": "[CH2]CCCC#N + [CH2]Cl", "bond_dissociation_enthalpy_ev": 3.835}
{"bond": "C-C", "radicals_formed": "[CH2]CCC#N + [CH2]CCl", "bond_dissociation_enthalpy_ev": 3.876}
{"bond": "C-C", "radicals_formed": "[CH2]CC#N + [CH2]CCCl", "bond_dissociation_enthalpy_ev": 3.944}
{"bond": "C-H", "radicals_formed": "N#C[CH]CCCCCl + [H]", "bond_dissociation_enthalpy_ev": 4.031}
{"bond": "C-H", "radicals_formed": "N#CCCCC[CH]Cl + [H]", "bond_dissociation_enthalpy_ev": 4.237}
{"bond": "C-H", "radicals_formed": "N#CCCC[CH]CCl + [H]", "bond_dissociation_enthalpy_ev": 4.263}
{"bond": "C-H", "radicals_formed": "N#CCC[CH]CCCl + [H]", "bond_dissociation_enthalpy_ev": 4.325}
{"bond": "C-H", "radicals_formed": "N#CC[CH]CCCCl + [H]", "bond_dissociation_enthalpy_ev": 4.337}
{"bond": "C-C", "radicals_formed": "[C]#N + [CH2]CCCCCl", "bond_dissociation_enthalpy_ev": 5.263}

### Nc1cnc(Br)cn1

{"bond": "C-Br", "radicals_formed": "Nc1cn[c]cn1 + [Br]", "bond_dissociation_enthalpy_ev": 3.401}
{"bond": "N-H", "radicals_formed": "[NH]c1cnc(Br)cn1 + [H]", "bond_dissociation_enthalpy_ev": 4.103}
{"bond": "C-N", "radicals_formed": "[NH2] + Brc1cn[c]cn1", "bond_dissociation_enthalpy_ev": 4.599}
{"bond": "C-H", "radicals_formed": "Nc1[c]nc(Br)cn1 + [H]", "bond_dissociation_enthalpy_ev": 4.631}
{"bond": "C-H", "radicals_formed": "Nc1cnc(Br)[c]n1 + [H]", "bond_dissociation_enthalpy_ev": 4.724}

### FCCC1CCC1

{"bond": "C-C", "radicals_formed": "[CH2]F + [CH2]C1CCC1", "bond_dissociation_enthalpy_ev": 3.953}
{"bond": "C-C", "radicals_formed": "[CH2]CF + [CH]1CCC1", "bond_dissociation_enthalpy_ev": 3.959}
{"bond": "C-H", "radicals_formed": "FCC[C]1CCC1 + [H]", "bond_dissociation_enthalpy_ev": 4.286}
{"bond": "C-H", "radicals_formed": "FC[CH]C1CCC1 + [H]", "bond_dissociation_enthalpy_ev": 4.304}
{"bond": "C-H", "radicals_formed": "F[CH]CC1CCC1 + [H]", "bond_dissociation_enthalpy_ev": 4.317}
{"bond": "C-H", "radicals_formed": "FCCC1C[CH]C1 + [H]", "bond_dissociation_enthalpy_ev": 4.339}
{"bond": "C-H", "radicals_formed": "FCCC1[CH]CC1 + [H]", "bond_dissociation_enthalpy_ev": 4.356}
{"bond": "C-F", "radicals_formed": "[F] + [CH2]CC1CCC1", "bond_dissociation_enthalpy_ev": 4.909}

### O=[N+]([O-])c1ccc(O)s1

{"bond": "O-H", "radicals_formed": "[O]c1ccc([N+](=O)[O-])s1 + [H]", "bond_dissociation_enthalpy_ev": 3.182}
{"bond": "C-N", "radicals_formed": "O=[N+][O-] + Oc1cc[c]s1", "bond_dissociation_enthalpy_ev": 3.303}
{"bond": "C-O", "radicals_formed": "O=[N+]([O-])c1cc[c]s1 + [OH]", "bond_dissociation_enthalpy_ev": 4.852}
{"bond": "C-H", "radicals_formed": "O=[N+]([O-])c1c[c]c(O)s1 + [H]", "bond_dissociation_enthalpy_ev": 5.072}
{"bond": "C-H", "radicals_formed": "O=[N+]([O-])c1[c]cc(O)s1 + [H]", "bond_dissociation_enthalpy_ev": 5.127}

### CBCl

{"bond": "C-H", "radicals_formed": "[CH2]BCl + [H]", "bond_dissociation_enthalpy_ev": 4.150}
{"bond": "C-B", "radicals_formed": "[CH3] + [BH]Cl", "bond_dissociation_enthalpy_ev": 4.569}
{"bond": "B-Cl", "radicals_formed": "[BH]C + [Cl]", "bond_dissociation_enthalpy_ev": 5.436}